Reaction energies, computed (gas phase, 298.15 K, from a machine-learned potential, ±2 kJ/mol)

reaction	ΔH (kJ/mol)
COC(=O)CC=[N+]=[N-] + O (water) ⇌ COC(=O)CCO + N#N (nitrogen)	-256.2
O=NOCC(=O)CS + C#N (hydrogen cyanide) ⇌ N#CC(O)(CS)CON=O	-61.3
NC(CCl)C[N+](=O)[O-] + 3 [H][H] (hydrogen) ⇌ NCC(N)CCl + 2 O (water)	-436.8
N#CC1CCOC1 + O (water) ⇌ NC(=O)C1CCOC1	-79.5